## Computed electron affinities of radicals (gas phase, 298.15 K, from a machine-learned potential, ±1.9 kJ/mol)

| radical | anion | electron affinity (kJ/mol) |
| --- | --- | --- |
| COC1C[C](C2CC2)C(=O)O1 | COC1C[C-](C2CC2)C(=O)O1 | 158 |
| Cn1c([NH])nnc1O | Cn1c([NH-])nnc1O | 168 |
| Cn1c(N)nnc1[O] | Cn1c(N)nnc1[O-] | 202 |